Conformers (calculated, gas phase, atoms numbered as in the SMILES, hydrogens last, machine-learned potential, ±0.004 eV)

Oc1ncnc2c1CCC[C@@H]2NC[C@]1(F)CCCNC1

conformer: shape, relative energy (eV)
1: H21-O1-C2-N3 0°; C10-C11-N12-C13 78°; C11-N12-C13-C14 177°; N12-C13-C14-F15 -59°; C13 on C14 equatorial; F15 on C14 axial, 0.000
2: H21-O1-C2-N3 0°; C10-C11-N12-C13 -68°; C11-N12-C13-C14 -174°; N12-C13-C14-F15 59°; C13 on C14 equatorial; F15 on C14 axial, 0.033
3: H21-O1-C2-N3 0°; C10-C11-N12-C13 74°; C11-N12-C13-C14 61°; N12-C13-C14-F15 -73°; C13 on C14 equatorial; F15 on C14 axial, 0.055
4: H21-O1-C2-N3 0°; C10-C11-N12-C13 -62°; C11-N12-C13-C14 -171°; N12-C13-C14-F15 -174°; C13 on C14 equatorial; F15 on C14 axial, 0.057
5: H21-O1-C2-N3 0°; C10-C11-N12-C13 105°; C11-N12-C13-C14 -83°; N12-C13-C14-F15 71°; C13 on C14 equatorial; F15 on C14 axial; hydrogen bond N12-H···N5 2.11 Å, 0.059

Oc1ncncc1C(F)(F)F

1: H12-O1-C2-N3 0°; C6-C7-C8-F9 120°, 0.000
2: H12-O1-C2-N3 180°; C6-C7-C8-F9 60°, 0.191

Oc1ncncc1CN[C@@H]1Nc2ccncc2O1

1: H19-O1-C2-N3 -1°; C6-C7-C8-N9 -124°; C7-C8-N9-C10 72°; C8-N9-C10-N11 64°, 0.000
2: H19-O1-C2-N3 6°; C6-C7-C8-N9 -44°; C7-C8-N9-C10 -82°; C8-N9-C10-N11 72°, 0.013
3: H19-O1-C2-N3 -1°; C6-C7-C8-N9 122°; C7-C8-N9-C10 -63°; C8-N9-C10-N11 -175°, 0.021
4: H19-O1-C2-N3 -165°; C6-C7-C8-N9 137°; C7-C8-N9-C10 173°; C8-N9-C10-N11 178°; hydrogen bond O1-H···N9 1.89 Å, 0.103